# Conformers of c1ccc2nc(CC[C@@H]3CC[C@@H]4S[C@H]4C3)ccc2c1 (computed, isolated molecules, atoms numbered as in the SMILES, hydrogens last, machine-learned potential, ±0.4 kJ/mol)

conformer  shape                                                                                                                 relative energy (kJ/mol)
1          N5-C6-C7-C8 -31°; C6-C7-C8-C9 -84°; C7-C8-C9-C10 -177°; C8 on C9 axial; S13 on C12 equatorial; S13 on C14 equatorial  0.00
2          N5-C6-C7-C8 -101°; C6-C7-C8-C9 60°; C7-C8-C9-C10 -174°                                                                1.50
3          N5-C6-C7-C8 65°; C6-C7-C8-C9 62°; C7-C8-C9-C10 -172°                                                                  2.85
4          N5-C6-C7-C8 109°; C6-C7-C8-C9 -53°; C7-C8-C9-C10 -60°                                                                 2.90
5          N5-C6-C7-C8 46°; C6-C7-C8-C9 60°; C7-C8-C9-C10 -172°                                                                  3.40